Calculated enthalpies of homolysis (isolated molecules, 298.15 K, ±1.9 kJ/mol)

CC#CC(N)CN

bond	radicals formed	enthalpy of homolysis (kJ/mol)
C-C	CC#C[CH]N + [CH2]N	279
C-N	CC#C[CH]CN + [NH2]	318
C-H	CC#C[C](N)CN + [H]	339
C-N	[CH2]C(N)C#CC + [NH2]	369
C-H	[CH2]C#CC(N)CN + [H]	380
C-H	CC#CC(N)[CH]N + [H]	384
N-H	CC#CC(N)C[NH] + [H]	420
N-H	CC#CC([NH])CN + [H]	423
C-C	[C]#CC + N[CH]CN	484
C-C	[CH3] + [C]#CC(N)CN	523

CSNC(=O)NCCl

bond	radicals formed	enthalpy of homolysis (kJ/mol)
C-S	[CH3] + O=C(N[S])NCCl	264
N-S	C[S] + [NH]C(=O)NCCl	308
C-N	CS[NH] + O=[C]NCCl	330
C-Cl	[CH2]NC(=O)NSC + [Cl]	332
N-H	CS[N]C(=O)NCCl + [H]	367
C-N	CSNC([NH])=O + [CH2]Cl	394
C-H	CSNC(=O)N[CH]Cl + [H]	400
C-H	[CH2]SNC(=O)NCCl + [H]	403
C-N	CSN[C]=O + [NH]CCl	406
N-H	CSNC(=O)[N]CCl + [H]	457

CSCC=CCC(C)C

bond	radicals formed	enthalpy of homolysis (kJ/mol)
C-S	C[S] + [CH2]C=CCC(C)C	249
C-C	[CH2]C=CCSC + C[CH]C	307
C-S	[CH3] + CC(C)CC=CC[S]	312
C-H	CS[CH]C=CCC(C)C + [H]	348
C-H	CSCC=C[CH]C(C)C + [H]	356
C-C	C[CH]CC=CCSC + [CH3]	371
C-H	[CH2]SCC=CCC(C)C + [H]	392
C-C	[CH2]SC + [CH]=CCC(C)C	396
C-H	CSCC=CC[C](C)C + [H]	406
C-C	[CH]=CCSC + [CH2]C(C)C	425
C-H	[CH2]C(C)CC=CCSC + [H]	426
C-H	CSCC=[C]CC(C)C + [H]	453
C-H	CSC[C]=CCC(C)C + [H]	459